Computed acidities (gas phase, 298.15 K, from a machine-learned potential, ±3 kJ/mol)

**CC(=O)N(C#N)c1ncc(C(C)CC(=O)OCP(C)C)[nH]1**

ion formed,atom,deprotonation enthalpy (kJ/mol)
CC(=O)N(C#N)c1ncc(C(C)CC(=O)OCP(C)C)[n-]1,N,1375.2
[CH2-]C(=O)N(C#N)c1ncc(C(C)CC(=O)OCP(C)C)[nH]1,C,1420.3
CC(=O)N(C#N)c1ncc(C(C)[CH-]C(=O)OCP(C)C)[nH]1,C,1439.7

**CC(=O)N(C(=O)N1CCCOC1)c1cc[nH]c1C(=O)O**

ion formed,atom,deprotonation enthalpy (kJ/mol)
CC(=O)N(C(=O)N1CCCOC1)c1cc[nH]c1C(=O)[O-],O,1367.3
CC(=O)N(C(=O)N1CCCOC1)c1cc[n-]c1C(=O)O,N,1414.9

**CC(=O)N(C(=O)Nc1ncns1)c1cnccn1**

ion formed,atom,deprotonation enthalpy (kJ/mol)
CC(=O)N(C(=O)[N-]c1ncns1)c1cnccn1,N,1354.8
[CH2-]C(=O)N(C(=O)Nc1ncns1)c1cnccn1,C,1421.8

**CC(=O)N(C(C)CNO)C1(C(F)(F)F)OC1S(N)(=O)=O**

ion formed,atom,deprotonation enthalpy (kJ/mol)
CC(=O)N(C(C)CNO)C1(C(F)(F)F)OC1S([NH-])(=O)=O,N,1395.0
[CH2-]C(=O)N(C(C)CNO)C1(C(F)(F)F)OC1S(N)(=O)=O,C,1476.6
CC(=O)N(C(C)CNO)C1(C(F)(F)F)O[C-]1S(N)(=O)=O,C,1484.8
CC(=O)N(C(C)CN[O-])C1(C(F)(F)F)OC1S(N)(=O)=O,O,1502.3
CC(=O)N(C(C)C[N-]O)C1(C(F)(F)F)OC1S(N)(=O)=O,N,1552.2